Computed reaction enthalpies from bond strengths (isolated molecules, 298.15 K, bond dissociation enthalpies in kcal/mol, from a machine-learned potential, ±0.5 kcal/mol):

CSc1cc(N)ccn1 + [H][H] -> Nc1ccncc1 + CS
Broken: C-S in CSc1cc(N)ccn1 84.5, H-H in [H][H] 104.1
Formed: C-H in Nc1ccncc1 107.2, S-H in CS 86.1
ΔH = 188.6 - 193.3 = -4.7 kcal/mol

CSc1ccnc(C)c1 + CCl -> CSc1cc(C)nc(C)c1 + Cl
Broken: C-H in CSc1ccnc(C)c1 106.4, C-Cl in CCl 83.6
Formed: C-C in CSc1cc(C)nc(C)c1 99.2, H-Cl in Cl 103.0
ΔH = 190.0 - 202.2 = -12.2 kcal/mol